# Computed geometry and vibrations of C=CCC(=O)C(=O)Cc1ccncc1, C11H11NO2 (gas phase, Å, at the energy minimum)

25
C=CCC(=O)C(=O)Cc1ccncc1 C11H11NO2
C -0.384 -2.636 -1.503
C -0.959 -2.206 -0.381
C -2.272 -1.470 -0.357
C -2.020 -0.006 -0.109
O -2.270 0.874 -0.900
C -1.401 0.361 1.251
O -1.559 -0.377 2.195
C -0.601 1.641 1.301
C 0.718 1.390 0.612
C 1.779 0.813 1.305
C 2.962 0.546 0.627
N 3.149 0.805 -0.670
C 2.124 1.353 -1.326
C 0.901 1.659 -0.740
H -0.856 -2.493 -2.466
H 0.568 -3.144 -1.483
H -0.467 -2.353 0.572
H -2.793 -1.561 -1.307
H -2.898 -1.854 0.449
H -0.452 1.902 2.346
H -1.149 2.429 0.787
H 1.689 0.575 2.356
H 3.800 0.104 1.149
H 2.287 1.557 -2.377
H 0.104 2.092 -1.329

Vibrational wavenumbers, cm⁻¹: 12, 24, 47, 60, 76, 87, 173, 191, 253, 303, 380, 386, 410, 421, 483, 525, 552, 564, 624, 677, 715, 749, 768, 825, 855, 889, 933, 946, 949, 958, 983, 1005, 1008, 1024, 1033, 1094, 1104, 1125, 1182, 1225, 1233, 1244, 1269, 1288, 1299, 1321, 1326, 1372, 1446, 1452, 1468, 1472, 1530, 1612, 1643, 1690, 1762, 1766, 3062, 3081, 3135, 3147, 3148, 3172, 3172, 3175, 3192, 3201, 3242
Zero-point energy: 5.365 eV
Entropy at 298.15 K (vibrations below 60 cm^-1 counted as 60): 486.3 J/(mol K)
Rotational constants (GHz): 0.976, 0.537, 0.465